**Electron affinities of radicals, computed (isolated molecules, 298.15 K, ±0.5 kcal/mol)**

radical: anion | electron affinity (kcal/mol)
C1CCC2C[N]C2NC1: C1CCC2C[N-]C2NC1 | 21.0
C1CCC2CNC2[N]C1: C1CCC2CNC2[N-]C1 | 25.8
CCC1CCCC(NC(C)=O)[N]1: CCC1CCCC(NC(C)=O)[N-]1 | 33.0
[CH2]C(=O)NC1CCCC(CC)N1: [CH2-]C(=O)NC1CCCC(CC)N1 | 40.1
[CH2]C(=O)Nc1cocc1OC: [CH2-]C(=O)Nc1cocc1OC | 40.3
CP(C)(=O)c1cccc([NH])c1: CP(C)(=O)c1cccc([NH-])c1 | 46.8
FC1=C[N]C(F)=C1: Fc1c[n-]c(F)c1 | 55.8
COc1cocc1[N]C(C)=O: COc1cocc1[N-]C(C)=O | 58.2
CCC1CCCC([N]C(C)=O)N1: CCC1CCCC([N-]C(C)=O)N1 | 66.3